# Electron affinities of radicals, calculated (isolated molecules, 298.15 K, machine-learned potential, ±0.4 kcal/mol)

radical	anion	electron affinity (kcal/mol)
[NH]CNC(=O)CCN	[NH-]CNC(=O)CCN	33.4
NC[CH]C(=O)NCN	NC[CH-]C(=O)NCN	37.9
CC[C](Cl)C(=O)O	CC[C-](Cl)C(=O)O	43.3
[O]c1ccc(S)s1	[O-]c1ccc(S)s1	51.6
NCCC(=O)[N]CN	NCCC(=O)[N-]CN	67.9
CCC(Cl)C([O])=O	CCC(Cl)C(=O)[O-]	87.6